A molecule relaxed and distorted: computed positions (Å); atoms in the order of the SMILES, hydrogens last

CC(=O)Oc1ccc(C(F)F)s1

0.464 eV higher:
atom x y z
C1 2.218 1.744 2.672
C2 1.781 0.621 1.786
O3 2.282 -0.462 1.704
O4 0.692 1.020 1.060
C5 0.110 0.076 0.131
C6 0.339 -1.108 -0.219
C7 -0.599 -1.524 -1.206
C8 -1.507 -0.564 -1.535
C9 -2.605 -0.697 -2.520
F10 -3.820 -0.502 -1.937
F11 -2.506 0.241 -3.502
S12 -1.253 0.891 -0.651
H13 3.087 1.432 3.241
H14 1.407 2.017 3.344
H15 2.456 2.617 2.068
H16 1.132 -1.713 0.175
H17 -0.595 -2.507 -1.655
H18 -2.602 -1.681 -2.986

Relaxed:
atom x y z
C1 2.218 1.744 2.672
C2 1.781 0.621 1.786
O3 2.282 -0.462 1.704
O4 0.692 1.020 1.060
C5 0.091 0.179 0.162
C6 0.339 -1.108 -0.219
C7 -0.599 -1.524 -1.206
C8 -1.507 -0.564 -1.535
C9 -2.605 -0.697 -2.520
F10 -3.820 -0.502 -1.937
F11 -2.506 0.241 -3.502
S12 -1.253 0.891 -0.651
H13 3.087 1.432 3.241
H14 1.407 2.017 3.344
H15 2.456 2.617 2.068
H16 1.132 -1.713 0.175
H17 -0.595 -2.507 -1.655
H18 -2.602 -1.681 -2.986